Geometry and vibrations (computed, gas phase, Å, at the energy minimum):

**C1C[C@H]2NCC[C@H]3NCC[C@@]23C1, C10H18N2**

30
C1C[C@H]2NCC[C@H]3NCC[C@@]23C1
H -1.42 -1.75 -1.04
N -0.05 -1.25 2.14
C -0.77 1.13 -1.91
N 1.58 0.99 -0.94
C -2.03 0.26 -1.65
H 0.07 1.65 1.06
C -1.63 -0.78 -0.58
H -0.85 2.10 -1.42
H 0.52 -0.57 -1.88
C 0.33 0.32 -1.25
H -2.37 -0.23 -2.56
H -1.65 1.32 0.90
H -2.86 0.88 -1.31
H 0.62 -2.13 0.35
C -0.65 0.07 2.41
H -0.05 0.60 3.15
H 1.97 1.39 -1.78
C 0.56 -1.15 0.81
C -0.34 -0.20 0.02
H -0.60 1.30 -2.97
H 2.64 -1.28 1.35
C 1.96 -0.53 0.94
H -1.64 -0.05 2.83
C 2.50 0.01 -0.38
C -0.68 0.86 1.07
H -0.80 -1.94 2.09
H -2.41 -0.93 0.17
H 3.47 0.49 -0.21
H 2.66 -0.83 -1.07
H 1.92 0.28 1.66

Vibrational wavenumbers, cm⁻¹: 96, 125, 162, 199, 218, 264, 334, 355, 410, 446, 463, 521, 590, 607, 650, 728, 756, 788, 808, 829, 862, 879, 894, 908, 921, 951, 970, 986, 1005, 1015, 1026, 1054, 1084, 1104, 1127, 1132, 1157, 1167, 1191, 1198, 1221, 1241, 1250, 1258, 1272, 1276, 1298, 1312, 1320, 1330, 1333, 1347, 1354, 1379, 1393, 1394, 1429, 1456, 1473, 1484, 1493, 1500, 1508, 1510, 1521, 1529, 2874, 2933, 3035, 3044, 3051, 3052, 3054, 3064, 3068, 3085, 3086, 3091, 3096, 3099, 3116, 3118, 3520, 3529
Zero-point energy: 174.1 kcal/mol
Entropy at 298.15 K (vibrations below 60 cm^-1 counted as 60): 403.6 J/(mol K)
Rotational constants (GHz): 1.298, 1.067, 0.727

**C1C[C@H]2NCC[C@@H]3NCC[C@@]23C1, C10H18N2**

30
C1C[C@H]2NCC[C@@H]3NCC[C@@]23C1
H -2.40 0.56 0.06
H -1.01 -0.18 -2.07
C 1.65 0.44 -0.04
H 0.02 1.14 1.47
C 0.46 -1.80 -1.82
H -2.79 -0.79 1.80
C -0.49 1.12 0.50
H -0.45 2.47 -1.19
H 2.37 -0.04 -0.70
H 0.65 0.33 -2.39
H 1.89 2.19 -1.35
H -1.79 0.19 2.86
N -1.86 0.84 0.87
C -0.35 -1.34 0.25
C 0.03 -0.29 -1.75
H 1.46 -1.92 -2.24
H -0.99 -2.27 2.10
H -0.23 -2.37 -2.45
C -0.67 -1.30 1.73
H 1.37 -2.36 -0.07
H 0.20 -0.99 2.32
H 1.97 0.28 0.99
C 0.20 -0.02 -0.25
H -1.34 -1.41 -0.22
C 1.52 1.98 -0.35
C 0.01 2.35 -0.21
N 0.42 -2.37 -0.44
H -0.14 3.27 0.35
C -1.84 -0.26 1.87
H 2.13 2.55 0.35

Vibrational wavenumbers, cm⁻¹: 146, 155, 170, 208, 229, 246, 260, 376, 395, 486, 494, 550, 579, 595, 643, 685, 754, 780, 804, 820, 853, 880, 890, 902, 922, 936, 961, 981, 994, 1006, 1024, 1046, 1053, 1083, 1096, 1157, 1175, 1184, 1203, 1210, 1235, 1238, 1249, 1258, 1266, 1277, 1297, 1308, 1321, 1333, 1338, 1350, 1363, 1374, 1380, 1430, 1432, 1490, 1492, 1495, 1499, 1505, 1512, 1514, 1519, 1529, 2946, 2976, 3038, 3040, 3041, 3050, 3054, 3066, 3070, 3088, 3090, 3095, 3106, 3107, 3116, 3122, 3488, 3510
Zero-point energy: 174.3 kcal/mol
Entropy at 298.15 K (vibrations below 60 cm^-1 counted as 60): 399.3 J/(mol K)
Rotational constants (GHz): 1.187, 1.114, 0.729

**C1CN[C@H]2CCN[C@H]3CCC[C@H]3[C@H]2C1, C12H22N2**

36
C1CN[C@H]2CCN[C@H]3CCC[C@H]3[C@H]2C1
C -1.58 1.90 0.83
C -1.90 -0.38 0.02
C -2.36 -0.28 1.47
H 2.82 1.41 1.14
H -3.19 -0.95 1.70
H -1.28 -1.10 -2.32
H 0.82 -0.91 1.16
H -0.78 2.16 1.52
N -1.23 -1.64 -0.26
C -1.05 0.89 -0.22
H -1.90 2.83 0.37
H 2.98 0.02 -2.20
H 1.19 -1.61 -2.64
H 4.26 0.01 -0.24
C 2.59 0.34 1.09
C 3.19 -0.22 -0.19
C 0.48 0.77 -0.16
H -1.28 1.26 -1.22
H -1.53 -0.53 2.13
H 3.11 -1.32 -0.16
H 0.66 0.63 1.99
H 0.73 0.70 -2.27
H -3.67 1.38 1.09
H 3.05 -0.14 1.95
H 0.83 1.81 -0.20
C 0.77 -1.35 -1.66
C 1.07 0.15 1.10
H 1.28 -1.97 -0.92
C -0.70 -1.72 -1.63
H -2.82 1.55 2.61
C 1.10 0.13 -1.41
H -0.80 -2.75 -1.97
N 2.55 0.37 -1.35
C -2.72 1.20 1.58
H -2.80 -0.27 -0.61
H -1.88 -2.39 -0.11

Vibrational wavenumbers, cm⁻¹: 68, 127, 152, 185, 198, 240, 269, 286, 308, 338, 374, 416, 429, 468, 506, 524, 554, 603, 618, 667, 748, 780, 808, 823, 844, 859, 888, 901, 911, 929, 934, 962, 975, 997, 1020, 1037, 1058, 1059, 1077, 1082, 1088, 1132, 1156, 1162, 1179, 1188, 1194, 1208, 1222, 1239, 1248, 1255, 1290, 1295, 1299, 1316, 1323, 1330, 1336, 1343, 1352, 1358, 1366, 1380, 1387, 1388, 1407, 1417, 1420, 1429, 1476, 1484, 1485, 1494, 1495, 1498, 1505, 1512, 1518, 1523, 2900, 2957, 2960, 2988, 3006, 3017, 3029, 3030, 3040, 3042, 3045, 3053, 3069, 3074, 3078, 3090, 3093, 3096, 3096, 3109, 3515, 3534
Zero-point energy: 210.9 kcal/mol
Entropy at 298.15 K (vibrations below 60 cm^-1 counted as 60): 439.7 J/(mol K)
Rotational constants (GHz): 1.134, 0.572, 0.463

**C1CN[C@H]2CCN[C@H]3CCC[C@@H]3[C@@H]2C1, C12H22N2**

36
C1CN[C@H]2CCN[C@H]3CCC[C@@H]3[C@@H]2C1
H -0.32 1.64 0.55
C 0.12 -0.53 1.97
H 1.71 2.85 1.19
C -0.07 1.82 -1.99
H 1.71 2.18 3.44
H -1.72 0.33 -0.59
H 0.78 -1.13 -1.35
H -0.17 0.08 -3.03
C -1.30 -2.74 -1.51
H 1.75 -0.54 0.60
H -0.92 -0.20 2.01
N 1.60 1.86 1.38
H 0.26 2.31 -2.91
H 0.14 -1.60 2.18
N -0.75 0.60 -2.38
H -0.81 2.48 -1.53
C 1.05 1.69 2.72
C -1.15 -0.28 -1.30
C 0.02 -0.99 -0.57
H 1.94 -0.22 3.08
H -3.01 -1.42 -1.32
H -1.21 -2.34 0.60
H -0.60 -2.98 -2.32
H 0.48 0.07 4.02
H 0.06 2.15 2.81
C 0.94 0.21 3.04
C 0.71 1.28 0.38
H 1.57 2.71 -0.96
C 0.70 -0.24 0.58
C -2.05 -1.43 -1.83
C 1.12 1.71 -1.02
H -2.24 -1.29 -2.89
H 1.89 1.05 -1.42
H -1.97 -3.59 -1.39
C -0.52 -2.39 -0.25
H 0.26 -3.10 -0.01

Vibrational wavenumbers, cm⁻¹: 65, 92, 133, 164, 214, 246, 273, 298, 314, 348, 381, 401, 422, 428, 479, 508, 544, 560, 616, 705, 734, 792, 813, 838, 855, 867, 877, 897, 904, 930, 956, 974, 983, 999, 1018, 1036, 1053, 1073, 1089, 1093, 1107, 1122, 1148, 1157, 1168, 1180, 1186, 1204, 1226, 1241, 1258, 1264, 1277, 1289, 1297, 1311, 1318, 1334, 1340, 1345, 1348, 1358, 1363, 1382, 1383, 1390, 1394, 1404, 1416, 1423, 1478, 1484, 1489, 1492, 1494, 1496, 1498, 1509, 1510, 1516, 2893, 2930, 2984, 3003, 3013, 3016, 3017, 3034, 3036, 3038, 3039, 3058, 3064, 3080, 3080, 3081, 3088, 3089, 3099, 3113, 3495, 3511
Zero-point energy: 210.6 kcal/mol
Entropy at 298.15 K (vibrations below 60 cm^-1 counted as 60): 445.3 J/(mol K)
Rotational constants (GHz): 1.087, 0.561, 0.405